**Bond lengths and angles, calculated (isolated molecules, atoms numbered as in the SMILES, hydrogens last)**

CCNS(=O)(=O)CC1CC1:

bond: length (Å)
C1-C2: 1.518
C2-N3: 1.465
N3-S4: 1.636
S4=O5: 1.430
S4=O6: 1.431
S4-C7: 1.775
C7-C8: 1.500
C8-C9: 1.503
C9-C10: 1.502
C10-C8: 1.502

angle: value (degrees)
C1-C2-N3: 113.3
C2-N3-S4: 120.3
N3-S4-O5: 106.4
N3-S4-O6: 109.4
N3-S4-C7: 104.1
O5-S4-O6: 121.3
O5-S4-C7: 107.4
O6-S4-C7: 107.0
S4-C7-C8: 113.2
C7-C8-C9: 118.3
C7-C8-C10: 119.5
C9-C8-C10: 60.0
C8-C9-C10: 60.0
C9-C10-C8: 60.0

CCNS(=O)(=O)CC=O:

bond: length (Å)
C1-C2: 1.515
C2-N3: 1.465
N3-S4: 1.619
S4=O5: 1.424
S4=O6: 1.427
S4-C7: 1.791
C7-C8: 1.506
C8=O9: 1.208

angle: value (degrees)
C1-C2-N3: 109.7
C2-N3-S4: 119.9
N3-S4-O5: 108.0
N3-S4-O6: 106.8
N3-S4-C7: 106.2
O5-S4-O6: 122.3
O5-S4-C7: 106.4
O6-S4-C7: 106.1
S4-C7-C8: 108.8
C7-C8-O9: 121.8

CCNS(=O)(=O)CN(C)C:

bond: length (Å)
C1-C2: 1.516
C2-N3: 1.464
N3-S4: 1.629
S4=O5: 1.428
S4=O6: 1.428
S4-C7: 1.792
C7-N8: 1.444
N8-C9: 1.456
N8-C10: 1.459

angle: value (degrees)
C1-C2-N3: 109.6
C2-N3-S4: 118.8
N3-S4-O5: 107.9
N3-S4-O6: 106.3
N3-S4-C7: 105.6
O5-S4-O6: 121.5
O5-S4-C7: 106.2
O6-S4-C7: 108.3
S4-C7-N8: 111.7
C7-N8-C9: 110.9
C7-N8-C10: 111.9
C9-N8-C10: 110.4